**Conformers (computed, isolated molecules, atoms numbered as in the SMILES, hydrogens last, machine-learned potential, ±0.1 kcal/mol)**

**C#CC/C(O)=C\C(=O)CC(C)C**

conformer,shape,ΔE (kcal/mol)
1,C2-C3-C4-O5 1°; C3-C4-O5-H16 0°; C4-C6-C7-O8 -1°; C6-C7-C9-C10 170°; C7-C9-C10-C11 167°,0.00
2,C2-C3-C4-O5 -5°; C3-C4-O5-H16 2°; C4-C6-C7-O8 3°; C6-C7-C9-C10 68°; C7-C9-C10-C11 -178°,0.31
3,C2-C3-C4-O5 1°; C3-C4-O5-H16 -1°; C4-C6-C7-O8 -2°; C6-C7-C9-C10 115°; C7-C9-C10-C11 -64°,0.49

**C=CNC(=S)NC(C)C**

conformer,shape,ΔE (kcal/mol)
1,C1-C2-N3-C4 170°; C2-N3-C4-S5 168°; N3-C4-N6-C7 -177°; C4-N6-C7-C8 82°,0.00
2,C1-C2-N3-C4 177°; C2-N3-C4-S5 0°; N3-C4-N6-C7 -175°; C4-N6-C7-C8 81°,0.19
3,C1-C2-N3-C4 -179°; C2-N3-C4-S5 -1°; N3-C4-N6-C7 10°; C4-N6-C7-C8 71°,0.56
4,C1-C2-N3-C4 -19°; C2-N3-C4-S5 169°; N3-C4-N6-C7 -175°; C4-N6-C7-C8 81°,0.84
5,C1-C2-N3-C4 -22°; C2-N3-C4-S5 171°; N3-C4-N6-C7 -176°; C4-N6-C7-C8 152°,1.12

**CC(=O)Oc1cc(C(F)(F)F)no1**

conformer,shape,ΔE (kcal/mol)
1,C1-C2-O4-C5 180°; C2-O4-C5-C6 -1°; C6-C7-C8-F9 55°,0.00
2,C1-C2-O4-C5 -179°; C2-O4-C5-C6 -1°; C6-C7-C8-F9 9°,0.44
3,C1-C2-O4-C5 178°; C2-O4-C5-C6 101°; C6-C7-C8-F9 58°,1.50
4,C1-C2-O4-C5 -3°; C2-O4-C5-C6 113°; C6-C7-C8-F9 57°,4.77

**C1CC([C@@H]2CCN=N2)C1**

conformer,shape,ΔE (kcal/mol)
1,C2-C3-C4-C5 172°,0.00
2,C2-C3-C4-C5 -175°,0.30
3,C2-C3-C4-C5 -54°,0.79
4,C2-C3-C4-C5 -172°,0.81
5,C2-C3-C4-C5 46°,1.79

**C=C[C@@H](N)O/C=C\C(F)(F)F**

conformer,shape,ΔE (kcal/mol)
1,C1-C2-C3-N4 -125°; C2-C3-N4-H16 60°; C2-C3-O5-C6 161°; C3-O5-C6-C7 165°; C6-C7-C8-F9 60°,0.00
2,C1-C2-C3-N4 18°; C2-C3-N4-H16 -177°; C2-C3-O5-C6 162°; C3-O5-C6-C7 159°; C6-C7-C8-F9 64°,0.09
3,C1-C2-C3-N4 16°; C2-C3-N4-H16 -180°; C2-C3-O5-C6 79°; C3-O5-C6-C7 -166°; C6-C7-C8-F9 176°,0.54
4,C1-C2-C3-N4 14°; C2-C3-N4-H16 -178°; C2-C3-O5-C6 -59°; C3-O5-C6-C7 -166°; C6-C7-C8-F9 -1°,0.88
5,C1-C2-C3-N4 120°; C2-C3-N4-H16 -179°; C2-C3-O5-C6 163°; C3-O5-C6-C7 164°; C6-C7-C8-F9 -59°,1.42

**O=C(N[C@@H]1CCC[C@@H]2CCCO[C@@H]21)c1ccc2ccccc2c1**

conformer,shape,ΔE (kcal/mol)
1,O1-C2-N3-C4 -3°; C2-N3-C4-C5 -87°; O1-C2-C14-C15 164°,0.00
2,O1-C2-N3-C4 -1°; C2-N3-C4-C5 -80°; O1-C2-C14-C15 -24°,0.53
3,O1-C2-N3-C4 13°; C2-N3-C4-C5 -165°; O1-C2-C14-C15 159°,2.52
4,O1-C2-N3-C4 -6°; C2-N3-C4-C5 -92°; O1-C2-C14-C15 21°; N3 on C4 axial; C9 on C8 axial; O12 on C13 equatorial; C7 on C8 equatorial; C4 on C13 axial,2.85